Conformers, calculated (isolated molecules, atoms numbered as in the SMILES, hydrogens last, from a machine-learned potential, ±0.1 kcal/mol)

NC(=O)c1ccccc1O[C@H](N)[C@@H]1NC[C@H]2CCCC[C@@H]2C[C@H]1O

| conformer | shape | relative energy (kcal/mol) |
| --- | --- | --- |
| 1 | H25-N1-C2-O3 -11°; N1-C2-C4-C5 -172°; C8-C9-O10-C11 -73°; C9-O10-C11-N12 -63°; O10-C11-N12-H32 72°; C15 on C16 equatorial; C22 on C21 equatorial; hydrogen bond O24-H···N12 2.10 Å | 0.00 |
| 2 | H25-N1-C2-O3 -178°; N1-C2-C4-C5 -170°; C8-C9-O10-C11 -69°; C9-O10-C11-N12 -64°; O10-C11-N12-H32 59°; C15 on C16 equatorial; C22 on C21 equatorial | 2.78 |
| 3 | H25-N1-C2-O3 -2°; N1-C2-C4-C5 171°; C8-C9-O10-C11 -55°; C9-O10-C11-N12 -55°; O10-C11-N12-H32 74°; C15 on C16 equatorial; C22 on C21 equatorial | 2.84 |
| 4 | H25-N1-C2-O3 0°; N1-C2-C4-C5 -153°; C8-C9-O10-C11 30°; C9-O10-C11-N12 -87°; O10-C11-N12-H32 -155°; C15 on C16 equatorial; C22 on C21 equatorial; hydrogen bond N1-H···N14 2.14 Å; hydrogen bond N12-H···O24 2.20 Å | 6.61 |
| 5 | H25-N1-C2-O3 1°; N1-C2-C4-C5 -173°; C8-C9-O10-C11 -1°; C9-O10-C11-N12 -72°; O10-C11-N12-H32 171°; C15 on C16 equatorial; C22 on C21 equatorial; hydrogen bond N1-H···O24 2.08 Å | 6.80 |

C=C[C@H](S/C=C/C(=O)OC)C(C)(C)C

| conformer | shape | relative energy (kcal/mol) |
| --- | --- | --- |
| 1 | C1-C2-C3-S4 -115°; C2-C3-S4-C5 67°; C3-S4-C5-C6 179°; C5-C6-C7-O8 2°; C6-C7-O9-C10 180° | 0.00 |
| 2 | C1-C2-C3-S4 -116°; C2-C3-S4-C5 66°; C3-S4-C5-C6 -176°; C5-C6-C7-O8 -177°; C6-C7-O9-C10 180° | 0.87 |
| 3 | C1-C2-C3-S4 -121°; C2-C3-S4-C5 143°; C3-S4-C5-C6 174°; C5-C6-C7-O8 1°; C6-C7-O9-C10 -180° | 1.51 |
| 4 | C1-C2-C3-S4 -106°; C2-C3-S4-C5 -49°; C3-S4-C5-C6 -178°; C5-C6-C7-O8 -1°; C6-C7-O9-C10 180° | 2.08 |

COCC(=O)/C=C/CF

| conformer | shape | relative energy (kcal/mol) |
| --- | --- | --- |
| 1 | C1-O2-C3-C4 72°; O2-C3-C4-O5 -152°; C3-C4-C6-C7 -177°; C6-C7-C8-F9 0° | 0.00 |
| 2 | C1-O2-C3-C4 180°; O2-C3-C4-O5 -172°; C3-C4-C6-C7 180°; C6-C7-C8-F9 0° | 0.02 |
| 3 | C1-O2-C3-C4 -74°; O2-C3-C4-O5 3°; C3-C4-C6-C7 179°; C6-C7-C8-F9 -1° | 0.42 |
| 4 | C1-O2-C3-C4 67°; O2-C3-C4-O5 -134°; C3-C4-C6-C7 4°; C6-C7-C8-F9 0° | 0.60 |
| 5 | C1-O2-C3-C4 178°; O2-C3-C4-O5 172°; C3-C4-C6-C7 -174°; C6-C7-C8-F9 -130° | 1.00 |

COCC(=O)/C=C\CF

| conformer | shape | relative energy (kcal/mol) |
| --- | --- | --- |
| 1 | C1-O2-C3-C4 -179°; O2-C3-C4-O5 179°; C3-C4-C6-C7 180°; C6-C7-C8-F9 -180° | 0.00 |
| 2 | C1-O2-C3-C4 74°; O2-C3-C4-O5 -155°; C3-C4-C6-C7 -178°; C6-C7-C8-F9 175° | 0.20 |
| 3 | C1-O2-C3-C4 -74°; O2-C3-C4-O5 2°; C3-C4-C6-C7 -176°; C6-C7-C8-F9 176° | 0.88 |

C=C[C@H](C[C@@H](C=C)C(=C)C)OC(F)(F)F

| conformer | shape | relative energy (kcal/mol) |
| --- | --- | --- |
| 1 | C1-C2-C3-C4 -116°; C2-C3-C4-C5 177°; C3-C4-C5-C6 173°; C4-C5-C6-C7 -120°; C4-C5-C8-C9 -27° | 0.00 |
| 2 | C1-C2-C3-C4 -119°; C2-C3-C4-C5 65°; C3-C4-C5-C6 60°; C4-C5-C6-C7 -123°; C4-C5-C8-C9 -126° | 1.17 |
| 3 | C1-C2-C3-C4 115°; C2-C3-C4-C5 172°; C3-C4-C5-C6 172°; C4-C5-C6-C7 4°; C4-C5-C8-C9 -29° | 1.49 |
| 4 | C1-C2-C3-C4 123°; C2-C3-C4-C5 -53°; C3-C4-C5-C6 171°; C4-C5-C6-C7 6°; C4-C5-C8-C9 125° | 1.98 |
| 5 | C1-C2-C3-C4 -115°; C2-C3-C4-C5 171°; C3-C4-C5-C6 73°; C4-C5-C6-C7 -131°; C4-C5-C8-C9 -22° | 2.33 |

C=C[C@@H](C[C@@H](C=C)C(=C)C)OC(F)(F)F

| conformer | shape | relative energy (kcal/mol) |
| --- | --- | --- |
| 1 | C1-C2-C3-C4 117°; C2-C3-C4-C5 -67°; C3-C4-C5-C6 178°; C4-C5-C6-C7 4°; C4-C5-C8-C9 125° | 0.00 |
| 2 | C1-C2-C3-C4 117°; C2-C3-C4-C5 -68°; C3-C4-C5-C6 178°; C4-C5-C6-C7 -120°; C4-C5-C8-C9 125° | 0.49 |
| 3 | C1-C2-C3-C4 116°; C2-C3-C4-C5 -61°; C3-C4-C5-C6 176°; C4-C5-C6-C7 -121°; C4-C5-C8-C9 -27° | 0.53 |
| 4 | C1-C2-C3-C4 -115°; C2-C3-C4-C5 -170°; C3-C4-C5-C6 71°; C4-C5-C6-C7 12°; C4-C5-C8-C9 -98° | 1.20 |
| 5 | C1-C2-C3-C4 -7°; C2-C3-C4-C5 -72°; C3-C4-C5-C6 173°; C4-C5-C6-C7 -122°; C4-C5-C8-C9 -25° | 2.14 |